# Isomers, computed (isolated molecules, 298.15 K, from a machine-learned potential, ±1.4 kJ/mol)

## C17H18N2O3S2

{"isomer": "CS[C@@H]1C[C@H](OC(=O)[C@@H]2CCCc3ccccc32)c2snnc2O1", "enthalpy_above_the_lowest_of_these_kj_per_mol": 11.3}
{"isomer": "CS[C@@H]1C[C@H](OC(=O)[C@H]2CCCc3ccccc32)c2snnc2O1", "enthalpy_above_the_lowest_of_these_kj_per_mol": 9.9}
{"isomer": "CS[C@@H]1C[C@@H](OC(=O)[C@H]2CCCc3ccccc32)c2snnc2O1", "enthalpy_above_the_lowest_of_these_kj_per_mol": 2.6}
{"isomer": "CS[C@@H]1C[C@@H](OC(=O)[C@@H]2CCCc3ccccc32)c2snnc2O1", "enthalpy_above_the_lowest_of_these_kj_per_mol": 0.0}

## C7H9BrO

{"isomer": "C#CC[C@@H](Br)CCC=O", "enthalpy_above_the_lowest_of_these_kj_per_mol": 43.0}
{"isomer": "C=C(C)[C@@H](C=O)/C=C\\Br", "enthalpy_above_the_lowest_of_these_kj_per_mol": 0.0}

## C8H12N2O5

{"isomer": "CC(=O)[C@@H]1C[C@H]([N+](=O)[O-])C[C@@H](/C=N\\O)O1", "enthalpy_above_the_lowest_of_these_kj_per_mol": 9.1}
{"isomer": "CC(=O)[C@@H]1C[C@@H]([N+](=O)[O-])C[C@@H](/C=N/O)O1", "enthalpy_above_the_lowest_of_these_kj_per_mol": 2.7}
{"isomer": "CC(=O)[C@@H]1C[C@@H]([N+](=O)[O-])C[C@@H](/C=N\\O)O1", "enthalpy_above_the_lowest_of_these_kj_per_mol": 2.4}
{"isomer": "CC(=O)[C@@H]1C[C@@H]([N+](=O)[O-])C[C@H](/C=N/O)O1", "enthalpy_above_the_lowest_of_these_kj_per_mol": 0.0}